## Conformers of C1CN[C@@H]2CCC[C@@H]2NC1, calculated (isolated molecules, atoms numbered as in the SMILES, hydrogens last, ±0.1 kcal/mol)

| conformer | shape | ΔE (kcal/mol) |
| --- | --- | --- |
| 1 | differs in other angles | 0.00 |
| 2 | differs in other angles | 1.68 |
| 3 | differs in other angles | 2.44 |
| 4 | differs in other angles | 3.43 |
| 5 | differs in other angles | 4.56 |